## Enthalpies of isomers, computed (gas phase, 298.15 K)

### C18H20N2O2S (±0.014 eV)

isomer: relative enthalpy (eV)
- CN(C)[C@@H](O)[C@@H](COc1ccncc1)c1scc2ccccc12: 0.069
- CN(C)[C@@H](O)[C@H](COc1ccncc1)c1scc2ccccc12: 0.000

### C6H10N2O2 (±0.02 eV)

- CC[C@@](N)(C#N)CC(=O)O: 0.368
- CC(=O)N1C[C@@H](N)CC1=O: 0.000
- NC(=O)C/C=C/CC(N)=O: 0.065

### C6H12NOP (±0.008 eV)

- CC(=O)[C@@H]1C[N@@]1P(C)C: 0.000
- CC(=O)[C@@H]1C[N@]1P(C)C: 0.084

### C7H7FN2OS (±0.02 eV)

- ONC(=S)Nc1ccc(F)cc1: 1.717
- O=C(NS)Nc1ccc(F)cc1: 0.000